**Computed conformers of C[C@@H](C=O)[C@@H]1CCO[C@H](Cl)C[C@@H](B(O)O)O1 (gas phase, atoms numbered as in the SMILES, hydrogens last, ±0.4 kJ/mol)**

{"conformer": "1", "shape": "C1-C2-C3-O4 23°; C1-C2-C5-C6 61°; C11-C12-B13-O14 135°; C12-B13-O14-H31 0°; C12-B13-O15-H32 -179°; hydrogen bond O14-H···O4 1.95 Å", "relative_energy_kj_per_mol": 0.00}
{"conformer": "2", "shape": "C1-C2-C3-O4 106°; C1-C2-C5-C6 -176°; C11-C12-B13-O14 108°; C12-B13-O14-H31 -177°; C12-B13-O15-H32 -2°", "relative_energy_kj_per_mol": 20.82}
{"conformer": "3", "shape": "C1-C2-C3-O4 -156°; C1-C2-C5-C6 -70°; C11-C12-B13-O14 155°; C12-B13-O14-H31 0°; C12-B13-O15-H32 4°; hydrogen bond O14-H···O4 2.00 Å", "relative_energy_kj_per_mol": 22.80}
{"conformer": "4", "shape": "C1-C2-C3-O4 -13°; C1-C2-C5-C6 57°; C11-C12-B13-O14 -74°; C12-B13-O14-H31 176°; C12-B13-O15-H32 177°", "relative_energy_kj_per_mol": 31.25}
{"conformer": "5", "shape": "C1-C2-C3-O4 -157°; C1-C2-C5-C6 60°; C11-C12-B13-O14 147°; C12-B13-O14-H31 178°; C12-B13-O15-H32 -176°", "relative_energy_kj_per_mol": 36.76}